## Computed enthalpies of isomers (isolated molecules, 298.15 K)

### C12H17ClF3N5O2S (±1.4 kJ/mol)

isomer                                                        relative enthalpy (kJ/mol)
CN1CC[C@@](/C=C\S(=O)(=O)c2ncc(F)[nH]2)(NNC(F)F)[C@@H](Cl)C1  16
CN1CC[C@@](/C=C\S(=O)(=O)c2ncc(F)[nH]2)(NNC(F)F)[C@H](Cl)C1   12
CN1CC[C@@](/C=C/S(=O)(=O)c2ncc(F)[nH]2)(NNC(F)F)[C@H](Cl)C1   5
CN1CC[C@@](/C=C/S(=O)(=O)c2ncc(F)[nH]2)(NNC(F)F)[C@@H](Cl)C1  0

### C12H11F3OS (±3 kJ/mol)

isomer                                  relative enthalpy (kJ/mol)
C=C(/C=C/[S@@](C)=O)c1ccc(C(F)(F)F)cc1  45
C=C(/C=C/c1ccc(C(F)(F)F)cc1)[S@@](C)=O  41
C=C[C@@H](S/C=C\OC(F)(F)F)c1ccccc1      21
C=C[C@@H](O)S/C=C/c1ccc(C(F)(F)F)cc1    0

### C11H17BrN2O5 (±1.2 kJ/mol)

isomer                                             relative enthalpy (kJ/mol)
COC(=O)N1C[C@@H](C=O)[C@@H](/C(=N/O)C(C)(C)CBr)O1  16
COC(=O)N1C[C@@H](C=O)[C@@H](/C(=N\O)C(C)(C)CBr)O1  9
COC(=O)N1C[C@@H](C=O)[C@H](/C(=N/O)C(C)(C)CBr)O1   3
COC(=O)N1C[C@@H](C=O)[C@H](/C(=N\O)C(C)(C)CBr)O1   0